Conformers (calculated, isolated molecules, atoms numbered as in the SMILES, hydrogens last, ±0.4 kJ/mol):

Cc1ccc(/C=C\[C@H](O)C2CCC2)cc1:

conformer	shape	ΔE (kJ/mol)
1	C4-C5-C6-C7 142°; C6-C7-C8-O9 -130°; C7-C8-O9-H24 57°; C7-C8-C10-C11 65°	0.00
2	C4-C5-C6-C7 -147°; C6-C7-C8-O9 -91°; C7-C8-O9-H24 -47°; C7-C8-C10-C11 -171°	1.64
3	C4-C5-C6-C7 42°; C6-C7-C8-O9 -112°; C7-C8-O9-H24 45°; C7-C8-C10-C11 -173°	2.25
4	C4-C5-C6-C7 32°; C6-C7-C8-O9 -97°; C7-C8-O9-H24 23°; C7-C8-C10-C11 65°	2.27
5	C4-C5-C6-C7 50°; C6-C7-C8-O9 -129°; C7-C8-O9-H24 -170°; C7-C8-C10-C11 -72°	3.65

NC[C@]1([C@H](O)c2nn[nH]c2S)CC[C@H]1CCCc1ncncn1:

conformer	shape	ΔE (kJ/mol)
1	H24-N1-C2-C3 -87°; N1-C2-C3-C4 -62°; C2-C3-C4-O5 60°; C3-C4-O5-H29 -31°; C3-C4-C6-N7 -87°; hydrogen bond N1-H···N23 2.21 Å; hydrogen bond O5-H···N1 1.84 Å	0.00
2	H24-N1-C2-C3 -75°; N1-C2-C3-C4 -69°; C2-C3-C4-O5 56°; C3-C4-O5-H29 -21°; C3-C4-C6-N7 -87°; hydrogen bond O5-H···N1 1.84 Å	6.08
3	H24-N1-C2-C3 76°; N1-C2-C3-C4 177°; C2-C3-C4-O5 49°; C3-C4-O5-H29 42°; C3-C4-C6-N7 -87°; hydrogen bond O5-H···N23 1.93 Å	11.49
4	H24-N1-C2-C3 -165°; N1-C2-C3-C4 63°; C2-C3-C4-O5 -67°; C3-C4-O5-H29 44°; C3-C4-C6-N7 -101°; hydrogen bond O5-H···N1 1.83 Å	12.94
5	H24-N1-C2-C3 164°; N1-C2-C3-C4 58°; C2-C3-C4-O5 -177°; C3-C4-O5-H29 -110°; C3-C4-C6-N7 99°; hydrogen bond O5-H···N7 2.13 Å	15.27

NC[C@]1([C@H](O)c2nn[nH]c2S)CC[C@@H]1CCCc1ncncn1:

conformer	shape	ΔE (kJ/mol)
1	H24-N1-C2-C3 -166°; N1-C2-C3-C4 62°; C2-C3-C4-O5 -68°; C3-C4-O5-H29 44°; C3-C4-C6-N7 -87°; hydrogen bond O5-H···N1 1.85 Å	0.00
2	H24-N1-C2-C3 48°; N1-C2-C3-C4 55°; C2-C3-C4-O5 -175°; C3-C4-O5-H29 -97°; C3-C4-C6-N7 85°; hydrogen bond O5-H···N7 2.23 Å	0.82
3	H24-N1-C2-C3 -44°; N1-C2-C3-C4 -55°; C2-C3-C4-O5 78°; C3-C4-O5-H29 -91°; C3-C4-C6-N7 90°	18.42
4	H24-N1-C2-C3 -64°; N1-C2-C3-C4 -42°; C2-C3-C4-O5 -39°; C3-C4-O5-H29 67°; C3-C4-C6-N7 -89°; hydrogen bond O5-H···N1 2.12 Å	19.15
5	H24-N1-C2-C3 -154°; N1-C2-C3-C4 62°; C2-C3-C4-O5 -175°; C3-C4-O5-H29 162°; C3-C4-C6-N7 -89°	26.23

NC[C@]1([C@@H](O)c2nn[nH]c2S)CC[C@H]1CCCc1ncncn1:

conformer	shape	ΔE (kJ/mol)
1	H24-N1-C2-C3 -163°; N1-C2-C3-C4 58°; C2-C3-C4-O5 -67°; C3-C4-O5-H29 45°; C3-C4-C6-N7 21°; hydrogen bond O5-H···N1 1.86 Å	0.00
2	H24-N1-C2-C3 -164°; N1-C2-C3-C4 59°; C2-C3-C4-O5 -67°; C3-C4-O5-H29 44°; C3-C4-C6-N7 23°; hydrogen bond O5-H···N1 1.86 Å	2.20
3	H24-N1-C2-C3 -159°; N1-C2-C3-C4 56°; C2-C3-C4-O5 -72°; C3-C4-O5-H29 49°; C3-C4-C6-N7 17°; hydrogen bond O5-H···N1 1.89 Å	4.20
4	H24-N1-C2-C3 -51°; N1-C2-C3-C4 -58°; C2-C3-C4-O5 -174°; C3-C4-O5-H29 96°; C3-C4-C6-N7 -81°; hydrogen bond O5-H···N7 2.23 Å	10.34
5	H24-N1-C2-C3 -48°; N1-C2-C3-C4 -57°; C2-C3-C4-O5 -180°; C3-C4-O5-H29 97°; C3-C4-C6-N7 -83°; hydrogen bond O5-H···N7 2.22 Å	10.43

NC[C@]1([C@@H](O)c2nn[nH]c2S)CC[C@@H]1CCCc1ncncn1:

conformer	shape	ΔE (kJ/mol)
1	H24-N1-C2-C3 -81°; N1-C2-C3-C4 -58°; C2-C3-C4-O5 64°; C3-C4-O5-H29 -42°; C3-C4-C6-N7 84°; hydrogen bond O5-H···N1 1.84 Å	0.00
2	H24-N1-C2-C3 -160°; N1-C2-C3-C4 65°; C2-C3-C4-O5 -60°; C3-C4-O5-H29 26°; C3-C4-C6-N7 79°; hydrogen bond O5-H···N1 1.83 Å	0.74
3	H24-N1-C2-C3 -80°; N1-C2-C3-C4 -58°; C2-C3-C4-O5 66°; C3-C4-O5-H29 -46°; C3-C4-C6-N7 -1°; hydrogen bond O5-H···N1 1.85 Å	5.32
4	H24-N1-C2-C3 -78°; N1-C2-C3-C4 -57°; C2-C3-C4-O5 63°; C3-C4-O5-H29 -44°; C3-C4-C6-N7 87°; hydrogen bond O5-H···N1 1.85 Å	5.48
5	H24-N1-C2-C3 -57°; N1-C2-C3-C4 -56°; C2-C3-C4-O5 -45°; C3-C4-O5-H29 172°; C3-C4-C6-N7 81°	15.87

OB(O)C/C(O)=C/Br:

conformer	shape	ΔE (kJ/mol)
1	H9-O1-B2-O3 1°; O1-B2-O3-H10 -179°; O1-B2-C4-C5 -151°; B2-C4-C5-O6 -57°; C4-C5-O6-H13 180°	0.00
2	H9-O1-B2-O3 -179°; O1-B2-O3-H10 180°; O1-B2-C4-C5 -154°; B2-C4-C5-O6 77°; C4-C5-O6-H13 -178°	17.23
3	H9-O1-B2-O3 -1°; O1-B2-O3-H10 -2°; O1-B2-C4-C5 148°; B2-C4-C5-O6 -65°; C4-C5-O6-H13 178°	24.28
4	H9-O1-B2-O3 -180°; O1-B2-O3-H10 180°; O1-B2-C4-C5 159°; B2-C4-C5-O6 -76°; C4-C5-O6-H13 -3°	37.51

14
OB(O)C/C(O)=C/Br conformer 1, 0.00 kJ/mol
O -0.3381 2.4996 -1.2467
B 0.2580 1.4789 -0.5742
O 1.2425 1.7593 0.3191
C -0.2214 0.0024 -0.9077
C -0.0868 -0.9531 0.2277
O 1.1895 -1.0293 0.7014
C -1.1006 -1.6478 0.7476
Br -0.8252 -2.8079 2.2097
H 0.0420 3.3481 -1.0078
H 1.5934 0.9573 0.7185
H -1.2489 0.0138 -1.2652
H 0.3981 -0.3618 -1.7345
H 1.2063 -1.6617 1.4327
H -2.1089 -1.5977 0.3793

14
OB(O)C/C(O)=C/Br conformer 2, 17.23 kJ/mol
O 1.8473 -0.8512 -2.0679
B 1.2580 -0.2740 -0.9869
O 1.8887 0.8135 -0.4791
C -0.0542 -0.8741 -0.3066
C -0.8568 0.1681 0.3931
O -1.5802 0.9234 -0.4627
C -0.8013 0.3777 1.7135
Br -1.7737 1.7827 2.5125
H 1.3628 -1.6024 -2.4065
H 1.4278 1.1823 0.2773
H 0.2640 -1.6290 0.4162
H -0.6911 -1.3750 -1.0377
H -2.0509 1.5984 0.0437
H -0.2404 -0.2404 2.3912

14
OB(O)C/C(O)=C/Br conformer 3, 24.28 kJ/mol
O -1.9282 -0.7350 1.7968
B -1.1099 -0.0104 0.9795
O -1.4202 1.2125 0.4649
C 0.3134 -0.6146 0.6527
C 0.7997 -0.2585 -0.7096
O 0.0335 -0.8031 -1.6838
C 1.8572 0.5234 -0.9397
Br 2.3677 0.9616 -2.7032
H -2.7652 -0.3213 2.0101
H -2.2879 1.5497 0.6894
H 1.0232 -0.2480 1.3968
H 0.2796 -1.7006 0.7498
H 0.3761 -0.5135 -2.5392
H 2.4611 0.9578 -0.1645

14
OB(O)C/C(O)=C/Br conformer 4, 37.51 kJ/mol
O -1.8189 1.9029 0.9825
B -1.2140 0.8980 0.2930
O -2.0283 0.1128 -0.4504
C 0.3673 0.6779 0.3208
C 0.7721 -0.7084 -0.0646
O 0.5862 -1.6848 0.8638
C 1.2220 -1.0224 -1.2820
Br 1.6352 -2.7812 -1.7844
H -1.2111 2.4368 1.4921
H -1.5503 -0.5768 -0.9175
H 0.8042 1.3873 -0.3865
H 0.7954 0.9261 1.2975
H 0.2508 -1.2934 1.6727
H 1.3894 -0.2746 -2.0371